Geometry, calculated (gas phase, Å, at the energy minimum)

30
C9H18N2O
N 0.7324 2.0410 -0.2012
C -0.1195 -0.8025 0.0738
N 0.8417 2.0252 2.2183
H -0.3403 -0.3043 -3.3671
H -1.0866 0.6999 1.2493
H 0.4566 1.7205 -2.2423
H 0.8374 -1.3382 0.0460
H -1.3267 0.3958 -1.2193
C 0.2323 -0.2698 2.6346
C -0.1991 -0.9150 -2.4719
C -0.3183 -0.0285 -1.2362
H -0.0673 1.4065 4.0207
C 0.6798 1.1346 -1.3501
O -2.4990 -1.5115 -2.4629
H -1.0467 -2.6278 -3.4411
H -0.1471 2.5392 -0.1085
C -0.1209 0.1826 1.2248
H 1.6483 2.6182 2.3492
H 0.8110 -1.3331 -2.5248
H 1.0601 -0.9804 2.5956
H 1.6854 0.7218 -1.4842
H -0.5923 -0.7471 3.1606
H 1.6111 0.8961 3.8702
H -0.9062 -1.5492 0.1964
H -1.0231 -2.7405 -1.6768
C 0.6818 1.0465 3.3165
C 0.9285 1.2558 0.9954
H 1.9045 0.7532 0.8728
C -1.1869 -2.0602 -2.5173
H -3.1307 -2.2289 -2.5207
SMILES: OCC[C@@H]1CN[C@H]2NCC[C@@H]2C1